Computed geometry and vibrations (gas phase, Å, at the energy minimum)

NN[C@H]1CCCO1, C4H10N2O:

Vibrational wavenumbers, cm⁻¹: 65, 145, 203, 280, 359, 419, 549, 605, 732, 771, 869, 881, 922, 942, 975, 979, 1026, 1069, 1092, 1166, 1190, 1219, 1225, 1277, 1322, 1323, 1342, 1356, 1389, 1397, 1493, 1506, 1523, 1538, 1675, 3024, 3060, 3069, 3082, 3101, 3123, 3138, 3454, 3520, 3568
Zero-point energy: 95.7 kcal/mol
Entropy at 298.15 K (vibrations below 60 cm^-1 counted as 60): 345.6 J/(mol K)
Rotational constants (GHz): 5.107, 2.076, 1.755

17
NN[C@H]1CCCO1 C4H10N2O
H 1.535 0.943 1.684
H -0.046 -3.187 -0.801
H -1.848 0.763 -0.765
C -0.322 1.500 0.652
C 1.138 1.079 0.680
O 1.202 -0.172 -0.009
C -0.015 -0.401 -0.739
H -0.452 1.561 -1.503
H -0.868 1.044 1.478
C -0.775 0.917 -0.685
H -0.448 2.578 0.716
H -1.186 -1.185 0.712
H 0.280 -0.701 -1.744
N -0.802 -1.469 -0.180
H 0.901 -2.415 0.292
H 1.761 1.806 0.152
N -0.057 -2.661 0.061

C=CC/C=C/C(=C)N, C7H11N:

Vibrational wavenumbers, cm⁻¹: 48, 67, 119, 170, 201, 319, 336, 347, 436, 454, 556, 576, 660, 676, 754, 816, 849, 874, 927, 937, 969, 989, 1002, 1022, 1076, 1137, 1158, 1236, 1296, 1319, 1329, 1339, 1410, 1452, 1456, 1481, 1644, 1670, 1690, 1714, 3028, 3076, 3141, 3152, 3156, 3160, 3164, 3236, 3257, 3550, 3651
Zero-point energy: 103.0 kcal/mol
Entropy at 298.15 K (vibrations below 60 cm^-1 counted as 60): 393.8 J/(mol K)
Rotational constants (GHz): 6.147, 0.784, 0.726

19
C=CC/C=C/C(=C)N C7H11N
C -0.542 1.409 0.889
H -0.127 1.236 1.884
C -2.893 2.220 0.574
C -2.036 1.263 0.925
C 0.083 0.446 -0.076
C 2.561 -2.271 -0.208
H 3.024 -2.998 -0.860
H -3.960 2.060 0.607
H -0.296 2.434 0.603
N 1.105 -1.469 -1.953
H 1.422 -2.264 -2.485
H -2.414 0.297 1.243
C 1.564 -1.475 -0.632
H 0.106 -1.363 -2.032
H -0.206 0.557 -1.116
H -2.544 3.191 0.248
H 2.938 -2.176 0.798
H 1.258 -0.591 1.314
C 0.955 -0.506 0.277

C=CC/C=C\C(=C)N, C7H11N:

Vibrational wavenumbers, cm⁻¹: 53, 90, 144, 192, 254, 333, 355, 403, 444, 511, 566, 649, 671, 695, 764, 780, 812, 859, 898, 943, 962, 998, 1001, 1027, 1042, 1100, 1157, 1231, 1288, 1325, 1355, 1383, 1432, 1447, 1472, 1488, 1645, 1667, 1685, 1706, 3039, 3085, 3143, 3150, 3155, 3158, 3175, 3239, 3256, 3531, 3637
Zero-point energy: 103.5 kcal/mol
Entropy at 298.15 K (vibrations below 60 cm^-1 counted as 60): 382.7 J/(mol K)
Rotational constants (GHz): 3.820, 1.258, 1.127

19
C=CC/C=C\C(=C)N C7H11N
H 0.540 -0.677 -2.297
C 1.368 -0.018 1.038
H -2.737 -2.096 -1.482
C 1.338 -0.152 -0.456
C -1.735 -1.770 -1.724
H -1.205 0.219 0.717
H -2.457 -0.855 0.528
H 0.282 2.222 -0.227
H 1.112 1.483 2.626
N -1.466 -0.710 0.421
H 2.246 0.148 -0.966
H -1.317 -2.068 -2.672
H 0.732 -0.773 1.502
C 0.344 -0.608 -1.234
H 0.169 3.263 1.300
C -1.006 -1.043 -0.858
C 0.965 1.335 1.562
H 2.385 -0.223 1.382
C 0.442 2.325 0.839

NN[C@]1(S(N)(=O)=O)[C@H]2CCC[C@H]2CN1/C=N/O, C8H17N5O3S:

Vibrational wavenumbers, cm⁻¹: 30, 62, 92, 99, 114, 124, 137, 168, 193, 211, 228, 256, 260, 268, 296, 319, 333, 347, 357, 384, 415, 440, 472, 491, 553, 561, 589, 610, 655, 690, 744, 777, 828, 856, 860, 883, 893, 923, 947, 970, 973, 978, 991, 1004, 1018, 1048, 1067, 1094, 1136, 1152, 1175, 1183, 1189, 1203, 1214, 1229, 1248, 1257, 1289, 1300, 1303, 1321, 1325, 1345, 1347, 1353, 1370, 1380, 1399, 1411, 1477, 1497, 1508, 1517, 1521, 1534, 1617, 1703, 1708, 3027, 3050, 3056, 3069, 3085, 3092, 3098, 3108, 3117, 3142, 3150, 3418, 3457, 3520, 3566, 3584, 3855
Zero-point energy: 177.6 kcal/mol
Entropy at 298.15 K (vibrations below 60 cm^-1 counted as 60): 544.4 J/(mol K)
Rotational constants (GHz): 0.612, 0.399, 0.323

34
NN[C@]1(S(N)(=O)=O)[C@H]2CCC[C@H]2CN1/C=N/O C8H17N5O3S
S -1.799 -0.856 -0.795
N 0.356 0.849 -0.851
O -1.173 -1.395 -1.955
H -0.082 -0.669 1.975
H 0.905 2.184 -2.333
H 2.617 -3.092 0.842
N -3.032 0.092 -1.273
H 1.786 -2.592 2.304
N -2.223 0.847 1.788
C 1.693 0.112 0.942
H -1.654 1.924 0.218
C -0.562 0.235 0.082
H -1.971 3.281 -3.347
N -1.219 1.271 0.857
C 0.725 -2.040 0.514
H 2.343 1.505 -0.619
N -1.137 2.129 -2.119
H 1.694 0.970 1.611
C 2.023 -2.293 1.281
C 0.343 -0.626 0.972
H 2.176 -0.175 -1.156
C 0.053 1.760 -1.810
H -2.506 -0.112 1.608
C 1.755 0.595 -0.504
O -1.051 3.099 -3.152
H -0.050 -2.771 0.724
H 3.207 -0.737 2.267
C 2.761 -0.937 1.295
H -3.616 0.368 -0.495
H -2.687 0.885 -1.812
O -2.344 -1.707 0.226
H -1.804 0.868 2.707
H 0.903 -2.053 -0.561
H 3.571 -0.917 0.565

NN[C@]1(S(N)(=O)=O)[C@H]2CCC[C@@H]2CN1/C=N\O, C8H17N5O3S:

Vibrational wavenumbers, cm⁻¹: 41, 70, 77, 96, 123, 132, 139, 154, 190, 206, 250, 255, 264, 292, 305, 327, 340, 367, 386, 396, 442, 462, 494, 506, 552, 562, 585, 612, 644, 661, 729, 772, 785, 840, 864, 874, 895, 904, 911, 938, 947, 969, 996, 1005, 1027, 1050, 1062, 1088, 1140, 1149, 1160, 1181, 1182, 1196, 1218, 1234, 1250, 1274, 1281, 1310, 1317, 1324, 1328, 1331, 1349, 1361, 1387, 1397, 1399, 1404, 1429, 1493, 1505, 1505, 1521, 1525, 1594, 1680, 1715, 2998, 3023, 3043, 3065, 3073, 3075, 3102, 3115, 3129, 3176, 3211, 3482, 3513, 3527, 3587, 3642, 3850
Zero-point energy: 177.7 kcal/mol
Entropy at 298.15 K (vibrations below 60 cm^-1 counted as 60): 541.9 J/(mol K)
Rotational constants (GHz): 0.523, 0.432, 0.334

34
NN[C@]1(S(N)(=O)=O)[C@H]2CCC[C@@H]2CN1/C=N\O C8H17N5O3S
S 0.816 1.804 -1.206
H -1.724 -1.392 0.828
N -3.033 -0.494 -2.035
N 0.798 -2.105 -1.577
H -0.523 0.123 3.714
H -0.419 1.267 1.545
C 0.012 -0.345 2.890
H -1.033 2.216 -2.372
C -1.564 -0.317 0.702
H -4.699 -0.237 -1.247
C 0.368 0.083 -0.748
H 1.749 0.815 3.571
O 2.196 1.769 -1.584
H -0.163 -1.422 2.947
C 1.984 0.267 1.464
H 0.697 -2.560 -2.473
H 1.925 -0.437 -1.920
C -1.773 -0.411 -1.811
H 0.194 1.558 -3.327
N -0.039 2.156 -2.547
H 0.803 -1.346 0.700
H 2.923 -0.218 1.206
C 1.540 -0.038 2.929
N -1.086 -0.044 -0.679
C -0.394 0.176 1.523
H -1.161 -0.646 -2.669
C 0.790 -0.249 0.677
H -2.495 0.204 0.883
H 2.091 -0.884 3.336
H 1.618 -2.488 -1.122
N 0.954 -0.710 -1.821
H 2.108 1.338 1.318
O -3.809 -0.109 -0.915
O 0.349 2.680 -0.184

NN[C@]1(S(N)(=O)=O)[C@@H]2CCC[C@H]2CN1/C=N\O, C8H17N5O3S:

Vibrational wavenumbers, cm⁻¹: 65, 84, 88, 102, 122, 134, 161, 170, 201, 223, 236, 258, 277, 302, 320, 332, 341, 380, 399, 404, 441, 458, 487, 501, 520, 577, 594, 609, 639, 714, 753, 772, 801, 848, 863, 888, 892, 904, 920, 936, 960, 973, 986, 1003, 1032, 1058, 1088, 1116, 1130, 1149, 1158, 1174, 1181, 1191, 1209, 1234, 1251, 1271, 1276, 1302, 1316, 1319, 1325, 1329, 1346, 1372, 1374, 1392, 1400, 1407, 1429, 1493, 1503, 1520, 1524, 1549, 1596, 1662, 1712, 2996, 3003, 3035, 3050, 3063, 3072, 3099, 3103, 3113, 3126, 3168, 3460, 3485, 3509, 3578, 3620, 3852
Zero-point energy: 177.8 kcal/mol
Entropy at 298.15 K (vibrations below 60 cm^-1 counted as 60): 532.9 J/(mol K)
Rotational constants (GHz): 0.649, 0.410, 0.346

34
NN[C@]1(S(N)(=O)=O)[C@@H]2CCC[C@H]2CN1/C=N\O C8H17N5O3S
C -2.182 1.159 -1.498
H -0.250 0.470 3.327
H 3.424 0.949 -1.667
H 2.615 -0.538 -2.155
O -2.937 -0.970 0.962
C 1.355 0.735 -0.964
N -1.035 -2.539 1.037
C 0.780 -0.401 -0.136
H -2.270 0.946 -2.557
H 1.478 1.595 -0.299
C 2.717 0.187 -1.345
H -1.495 1.453 1.378
N -0.740 -0.001 2.580
S -1.787 -1.346 0.203
H 0.229 2.000 -2.367
N -3.259 1.605 -0.975
H -1.709 -0.124 2.857
H 0.107 0.246 -2.664
C 0.203 1.021 -1.893
H 1.876 0.062 1.645
O -3.099 1.958 0.375
H -0.689 -2.177 1.920
H 3.618 -1.488 -0.253
O -1.896 -1.813 -1.146
N -0.923 0.976 -0.937
H -0.317 -2.987 0.486
C 1.895 -0.686 0.853
H -4.005 2.125 0.645
H 3.920 0.067 0.488
H 1.840 -1.669 1.318
H 0.669 -1.252 -0.819
C 3.168 -0.522 -0.033
N -0.677 0.857 1.431
C -0.622 0.102 0.201